# Tautomers, computed (isolated molecules, 298.15 K, machine-learned potential, ±0.7 kcal/mol)

tautomer A: tautomer B; ΔH (A to B) (kcal/mol); ΔG (A to B) (kcal/mol)
c1ccc(CCC2SCC3CCCC32)nc1: C1=CNC(=CCC2SCC3CCCC32)C=C1; 22.2; 21.4